# Heats of reaction (computed, gas phase, 298.15 K, ±3 kJ/mol)

{"reaction": "CC(C)c1cc(C(=O)O)no1 + methylamine, CN → CNC(=O)c1cc(C(C)C)on1 + water, O", "type": "condensation of the acid with methylamine", "reaction_enthalpy_kj_per_mol": -45.8, "gibbs_energy_of_reaction_kj_per_mol": -44.3}
{"reaction": "CC(C)c1cc(C(=O)O)no1 + nitric acid, O[N+](=O)[O-] → CC(C)c1onc(C(=O)O)c1[N+](=O)[O-] + water, O", "type": "nitration of the aromatic ring with nitric acid", "reaction_enthalpy_kj_per_mol": -81.8, "gibbs_energy_of_reaction_kj_per_mol": -76.1}
{"reaction": "CC(C)c1cc(C(=O)O)no1 → CC(C)c1ccno1 + carbon dioxide, O=C=O", "type": "loss of carbon dioxide", "reaction_enthalpy_kj_per_mol": -30.9, "gibbs_energy_of_reaction_kj_per_mol": -76.1}
{"reaction": "CC(C)c1cc(C(=O)O)no1 + methane, C → Cc1cc(C(C)C)on1 + formic acid, O=CO", "type": "exchange of groups with methane", "reaction_enthalpy_kj_per_mol": 17.3, "gibbs_energy_of_reaction_kj_per_mol": 7.1}
{"reaction": "CC(C)c1cc(C(=O)O)no1 + chlorine, ClCl → CC(C)(Cl)c1cc(C(=O)O)no1 + hydrogen chloride, Cl", "type": "chlorination of a saturated carbon", "reaction_enthalpy_kj_per_mol": -122.7, "gibbs_energy_of_reaction_kj_per_mol": -118.3}
{"reaction": "CC(C)c1cc(C(=O)O)no1 + chlorine, ClCl → CC(C)c1onc(C(=O)O)c1Cl + hydrogen chloride, Cl", "type": "chlorination of the aromatic ring", "reaction_enthalpy_kj_per_mol": -95.6, "gibbs_energy_of_reaction_kj_per_mol": -93.9}
{"reaction": "CC(C)c1cc(C(=O)O)no1 + chlorine, ClCl → CC(CCl)c1cc(C(=O)O)no1 + hydrogen chloride, Cl", "type": "chlorination of a saturated carbon", "reaction_enthalpy_kj_per_mol": -115.7, "gibbs_energy_of_reaction_kj_per_mol": -112.0}
{"reaction": "CC(C)c1cc(C(=O)O)no1 + methanol, CO → COC(=O)c1cc(C(C)C)on1 + water, O", "type": "esterification with methanol", "reaction_enthalpy_kj_per_mol": -21.0, "gibbs_energy_of_reaction_kj_per_mol": -16.3}
{"reaction": "CC(C)c1cc(C(F)(F)F)no1 + chlorine, ClCl → CC(CCl)c1cc(C(F)(F)F)no1 + hydrogen chloride, Cl", "type": "chlorination of a saturated carbon", "reaction_enthalpy_kj_per_mol": -115.0, "gibbs_energy_of_reaction_kj_per_mol": -112.0}
{"reaction": "CC(C)c1cc(C(F)(F)F)no1 + nitric acid, O[N+](=O)[O-] → CC(C)c1onc(C(F)(F)F)c1[N+](=O)[O-] + water, O", "type": "nitration of the aromatic ring with nitric acid", "reaction_enthalpy_kj_per_mol": -89.9, "gibbs_energy_of_reaction_kj_per_mol": -82.2}
{"reaction": "CC(C)c1cc(C(F)(F)F)no1 + methane, C → ethane, CC + CCc1cc(C(F)(F)F)no1", "type": "exchange of groups with methane", "reaction_enthalpy_kj_per_mol": 15.3, "gibbs_energy_of_reaction_kj_per_mol": 10.2}
{"reaction": "CC(C)c1cc(C(F)(F)F)no1 + chlorine, ClCl → CC(C)c1onc(C(F)(F)F)c1Cl + hydrogen chloride, Cl", "type": "chlorination of the aromatic ring", "reaction_enthalpy_kj_per_mol": -101.1, "gibbs_energy_of_reaction_kj_per_mol": -98.9}
{"reaction": "CC(C)c1cc(C(F)(F)F)no1 + chlorine, ClCl → CC(C)(Cl)c1cc(C(F)(F)F)no1 + hydrogen chloride, Cl", "type": "chlorination of a saturated carbon", "reaction_enthalpy_kj_per_mol": -125.6, "gibbs_energy_of_reaction_kj_per_mol": -121.1}
{"reaction": "CC(C)c1cc(C(F)(F)F)on1 + chlorine, ClCl → CC(C)(Cl)c1cc(C(F)(F)F)on1 + hydrogen chloride, Cl", "type": "chlorination of a saturated carbon", "reaction_enthalpy_kj_per_mol": -126.3, "gibbs_energy_of_reaction_kj_per_mol": -121.5}
{"reaction": "CC(C)c1cc(C(F)(F)F)on1 + nitric acid, O[N+](=O)[O-] → CC(C)c1noc(C(F)(F)F)c1[N+](=O)[O-] + water, O", "type": "nitration of the aromatic ring with nitric acid", "reaction_enthalpy_kj_per_mol": -79.9, "gibbs_energy_of_reaction_kj_per_mol": -70.9}
{"reaction": "CC(C)c1cc(C(F)(F)F)on1 + chlorine, ClCl → CC(CCl)c1cc(C(F)(F)F)on1 + hydrogen chloride, Cl", "type": "chlorination of a saturated carbon", "reaction_enthalpy_kj_per_mol": -116.3, "gibbs_energy_of_reaction_kj_per_mol": -112.8}
{"reaction": "CC(C)c1cc(C(F)(F)F)on1 + chlorine, ClCl → CC(C)c1noc(C(F)(F)F)c1Cl + hydrogen chloride, Cl", "type": "chlorination of the aromatic ring", "reaction_enthalpy_kj_per_mol": -94.9, "gibbs_energy_of_reaction_kj_per_mol": -91.2}
{"reaction": "CC(C)c1cc(C(F)(F)F)on1 + methane, C → Cc1cc(C(C)C)no1 + fluoroform, FC(F)F", "type": "exchange of groups with methane", "reaction_enthalpy_kj_per_mol": -9.8, "gibbs_energy_of_reaction_kj_per_mol": -18.2}
{"reaction": "CC(C)c1cc(C(N)=O)on1 + chlorine, ClCl → CC(C)(Cl)c1cc(C(N)=O)on1 + hydrogen chloride, Cl", "type": "chlorination of a saturated carbon", "reaction_enthalpy_kj_per_mol": -126.4, "gibbs_energy_of_reaction_kj_per_mol": -121.8}
{"reaction": "CC(C)c1cc(C(N)=O)on1 + chlorine, ClCl → CC(CCl)c1cc(C(N)=O)on1 + hydrogen chloride, Cl", "type": "chlorination of a saturated carbon", "reaction_enthalpy_kj_per_mol": -115.6, "gibbs_energy_of_reaction_kj_per_mol": -112.4}
{"reaction": "CC(C)c1cc(C(N)=O)on1 + nitric acid, O[N+](=O)[O-] → CC(C)c1noc(C(N)=O)c1[N+](=O)[O-] + water, O", "type": "nitration of the aromatic ring with nitric acid", "reaction_enthalpy_kj_per_mol": -81.0, "gibbs_energy_of_reaction_kj_per_mol": -71.2}
{"reaction": "CC(C)c1cc(C(N)=O)on1 + methane, C → Cc1cc(C(C)C)no1 + formamide, NC=O", "type": "exchange of groups with methane", "reaction_enthalpy_kj_per_mol": 24.7, "gibbs_energy_of_reaction_kj_per_mol": 13.9}
{"reaction": "CC(C)c1cc(C(N)=O)on1 + water, O → CC(C)c1cc(C(=O)O)on1 + ammonia, N", "type": "hydrolysis of the C(=O)-N bond", "reaction_enthalpy_kj_per_mol": 20.1, "gibbs_energy_of_reaction_kj_per_mol": 21.4}
{"reaction": "CC(C)c1cc(C(N)=O)on1 + chlorine, ClCl → CC(C)c1noc(C(N)=O)c1Cl + hydrogen chloride, Cl", "type": "chlorination of the aromatic ring", "reaction_enthalpy_kj_per_mol": -97.2, "gibbs_energy_of_reaction_kj_per_mol": -94.3}
{"reaction": "CC(C)c1cc(CN)no1 + chlorine, ClCl → CC(CCl)c1cc(CN)no1 + hydrogen chloride, Cl", "type": "chlorination of a saturated carbon", "reaction_enthalpy_kj_per_mol": -115.7, "gibbs_energy_of_reaction_kj_per_mol": -113.9}
{"reaction": "CC(C)c1cc(CN)no1 + methane, C → ethane, CC + CCc1cc(CN)no1", "type": "exchange of groups with methane", "reaction_enthalpy_kj_per_mol": 18.1, "gibbs_energy_of_reaction_kj_per_mol": 12.9}
{"reaction": "CC(C)c1cc(CN)no1 + nitric acid, O[N+](=O)[O-] → CC(C)c1onc(CN)c1[N+](=O)[O-] + water, O", "type": "nitration of the aromatic ring with nitric acid", "reaction_enthalpy_kj_per_mol": -114.0, "gibbs_energy_of_reaction_kj_per_mol": -105.0}
{"reaction": "CC(C)c1cc(CN)no1 + chlorine, ClCl → CC(C)c1onc(CN)c1Cl + hydrogen chloride, Cl", "type": "chlorination of the aromatic ring", "reaction_enthalpy_kj_per_mol": -108.4, "gibbs_energy_of_reaction_kj_per_mol": -107.1}
{"reaction": "CC(C)c1cc(CN)no1 + methane, C → propane, CCC + Cc1cc(CN)no1", "type": "exchange of groups with methane", "reaction_enthalpy_kj_per_mol": 16.7, "gibbs_energy_of_reaction_kj_per_mol": 7.6}
{"reaction": "CC(C)c1cc(CN)no1 + chlorine, ClCl → CC(C)(Cl)c1cc(CN)no1 + hydrogen chloride, Cl", "type": "chlorination of a saturated carbon", "reaction_enthalpy_kj_per_mol": -125.7, "gibbs_energy_of_reaction_kj_per_mol": -122.0}
{"reaction": "CC(C)c1cc(CO)on1 + methane, C → methanol, CO + Cc1cc(C(C)C)no1", "type": "exchange of groups with methane", "reaction_enthalpy_kj_per_mol": 8.8, "gibbs_energy_of_reaction_kj_per_mol": 1.1}
{"reaction": "CC(C)c1cc(CO)on1 + chlorine, ClCl → CC(C)(Cl)c1cc(CO)on1 + hydrogen chloride, Cl", "type": "chlorination of a saturated carbon", "reaction_enthalpy_kj_per_mol": -130.9, "gibbs_energy_of_reaction_kj_per_mol": -125.2}
{"reaction": "CC(C)c1cc(CO)on1 + chlorine, ClCl → CC(C)c1cc(C(O)Cl)on1 + hydrogen chloride, Cl", "type": "chlorination of a saturated carbon", "reaction_enthalpy_kj_per_mol": -131.6, "gibbs_energy_of_reaction_kj_per_mol": -126.8}
{"reaction": "CC(C)c1cc(CO)on1 + nitric acid, O[N+](=O)[O-] → CC(C)c1noc(CO)c1[N+](=O)[O-] + water, O", "type": "nitration of the aromatic ring with nitric acid", "reaction_enthalpy_kj_per_mol": -116.7, "gibbs_energy_of_reaction_kj_per_mol": -104.7}
{"reaction": "CC(C)c1cc(CO)on1 → CC(C)c1cc(C=O)on1 + hydrogen, [H][H]", "type": "loss of hydrogen from the alcohol", "reaction_enthalpy_kj_per_mol": 71.5, "gibbs_energy_of_reaction_kj_per_mol": 37.7}
{"reaction": "CC(C)c1cc(CO)on1 + chlorine, ClCl → CC(C)c1noc(CO)c1Cl + hydrogen chloride, Cl", "type": "chlorination of the aromatic ring", "reaction_enthalpy_kj_per_mol": -108.7, "gibbs_energy_of_reaction_kj_per_mol": -104.9}
{"reaction": "CC(C)c1cc(Cl)no1 + chlorine, ClCl → CC(C)(Cl)c1cc(Cl)no1 + hydrogen chloride, Cl", "type": "chlorination of a saturated carbon", "reaction_enthalpy_kj_per_mol": -125.2, "gibbs_energy_of_reaction_kj_per_mol": -120.9}
{"reaction": "CC(C)c1cc(Cl)no1 + chlorine, ClCl → CC(C)c1onc(Cl)c1Cl + hydrogen chloride, Cl", "type": "chlorination of the aromatic ring", "reaction_enthalpy_kj_per_mol": -103.2, "gibbs_energy_of_reaction_kj_per_mol": -101.3}
{"reaction": "CC(C)c1cc(Cl)no1 + chlorine, ClCl → CC(CCl)c1cc(Cl)no1 + hydrogen chloride, Cl", "type": "chlorination of a saturated carbon", "reaction_enthalpy_kj_per_mol": -115.5, "gibbs_energy_of_reaction_kj_per_mol": -113.1}
{"reaction": "CC(C)c1cc(Cl)no1 + methane, C → propane, CCC + Cc1cc(Cl)no1", "type": "exchange of groups with methane", "reaction_enthalpy_kj_per_mol": 15.7, "gibbs_energy_of_reaction_kj_per_mol": 7.2}
{"reaction": "CC(C)c1cc(Cl)no1 + nitric acid, O[N+](=O)[O-] → CC(C)c1onc(Cl)c1[N+](=O)[O-] + water, O", "type": "nitration of the aromatic ring with nitric acid", "reaction_enthalpy_kj_per_mol": -92.6, "gibbs_energy_of_reaction_kj_per_mol": -85.9}
{"reaction": "CC(C)c1cc(Cl)on1 + methane, C → ethane, CC + CCc1cc(Cl)on1", "type": "exchange of groups with methane", "reaction_enthalpy_kj_per_mol": 17.7, "gibbs_energy_of_reaction_kj_per_mol": 13.0}
{"reaction": "CC(C)c1cc(Cl)on1 + chlorine, ClCl → CC(C)c1noc(Cl)c1Cl + hydrogen chloride, Cl", "type": "chlorination of the aromatic ring", "reaction_enthalpy_kj_per_mol": -102.4, "gibbs_energy_of_reaction_kj_per_mol": -99.6}
{"reaction": "CC(C)c1cc(Cl)on1 + nitric acid, O[N+](=O)[O-] → CC(C)c1noc(Cl)c1[N+](=O)[O-] + water, O", "type": "nitration of the aromatic ring with nitric acid", "reaction_enthalpy_kj_per_mol": -93.1, "gibbs_energy_of_reaction_kj_per_mol": -85.0}
{"reaction": "CC(C)c1cc(Cl)on1 + chlorine, ClCl → CC(CCl)c1cc(Cl)on1 + hydrogen chloride, Cl", "type": "chlorination of a saturated carbon", "reaction_enthalpy_kj_per_mol": -116.6, "gibbs_energy_of_reaction_kj_per_mol": -113.5}
{"reaction": "CC(C)c1cc(Cl)on1 + chlorine, ClCl → CC(C)(Cl)c1cc(Cl)on1 + hydrogen chloride, Cl", "type": "chlorination of a saturated carbon", "reaction_enthalpy_kj_per_mol": -127.2, "gibbs_energy_of_reaction_kj_per_mol": -122.8}